Computed conformers (gas phase, atoms numbered as in the SMILES, hydrogens last, ±0.4 kJ/mol):

CCCO[C@H](C(=O)O[C@H]1CC[C@@H]1Br)N(CN)c1cncc(Cl)n1:

| conformer | shape | energy above the lowest (kJ/mol) |
| --- | --- | --- |
| 1 | C1-C2-C3-O4 63°; C2-C3-O4-C5 -178°; C3-O4-C5-C6 -166°; O4-C5-C6-O7 -169°; C5-C6-O8-C9 -177° | 0.0 |
| 2 | C1-C2-C3-O4 179°; C2-C3-O4-C5 -180°; C3-O4-C5-C6 -169°; O4-C5-C6-O7 -171°; C5-C6-O8-C9 -178° | 0.8 |
| 3 | C1-C2-C3-O4 -56°; C2-C3-O4-C5 -73°; C3-O4-C5-C6 -72°; O4-C5-C6-O7 -7°; C5-C6-O8-C9 161° | 1.7 |
| 4 | C1-C2-C3-O4 -65°; C2-C3-O4-C5 166°; C3-O4-C5-C6 -81°; O4-C5-C6-O7 -175°; C5-C6-O8-C9 -179° | 2.6 |
| 5 | C1-C2-C3-O4 -62°; C2-C3-O4-C5 178°; C3-O4-C5-C6 -168°; O4-C5-C6-O7 19°; C5-C6-O8-C9 177° | 3.1 |

CCCO[C@H](C(=O)O[C@@H]1CC[C@@H]1Br)N(CN)c1cncc(Cl)n1:

| conformer | shape | energy above the lowest (kJ/mol) |
| --- | --- | --- |
| 1 | C1-C2-C3-O4 -179°; C2-C3-O4-C5 -180°; C3-O4-C5-C6 -162°; O4-C5-C6-O7 -141°; C5-C6-O8-C9 -179° | 0.0 |
| 2 | C1-C2-C3-O4 180°; C2-C3-O4-C5 176°; C3-O4-C5-C6 -168°; O4-C5-C6-O7 20°; C5-C6-O8-C9 179° | 1.3 |
| 3 | C1-C2-C3-O4 -64°; C2-C3-O4-C5 177°; C3-O4-C5-C6 -76°; O4-C5-C6-O7 -1°; C5-C6-O8-C9 -171° | 1.5 |
| 4 | C1-C2-C3-O4 180°; C2-C3-O4-C5 -176°; C3-O4-C5-C6 -164°; O4-C5-C6-O7 -34°; C5-C6-O8-C9 170° | 5.2 |
| 5 | C1-C2-C3-O4 -65°; C2-C3-O4-C5 173°; C3-O4-C5-C6 -100°; O4-C5-C6-O7 -140°; C5-C6-O8-C9 178° | 9.5 |

CN(c1c[nH]c2c1CCSCC2)[C@H]1C[C@H](B(O)O)N[C@@H]2CCC[C@@H]21:

| conformer | shape | energy above the lowest (kJ/mol) |
| --- | --- | --- |
| 1 | C1-N2-C3-C4 -94°; C1-N2-C13-C14 58°; C14-C15-B16-O17 -143°; C15-B16-O17-H42 0°; C15-B16-O18-H43 178°; hydrogen bond O17-H···N19 2.18 Å | 0.0 |
| 2 | C1-N2-C3-C4 -15°; C1-N2-C13-C14 -71°; C14-C15-B16-O17 -91°; C15-B16-O17-H42 179°; C15-B16-O18-H43 -175° | 18.9 |
| 3 | C1-N2-C3-C4 112°; C1-N2-C13-C14 -175°; C14-C15-B16-O17 90°; C15-B16-O17-H42 -176°; C15-B16-O18-H43 179°; N2 on C13 axial; B16 on C15 equatorial; C21 on C20 equatorial; C23 on C24 axial | 23.6 |